Computed geometry and vibrations (gas phase, Å, at the energy minimum)

**Cc1ccc(CSCP(C)C)cc1, C11H17PS**

30
Cc1ccc(CSCP(C)C)cc1 C11H17PS
C 0.09 -3.64 -2.85
C -0.33 -2.33 -2.24
C 0.56 -1.28 -2.11
C 0.15 -0.06 -1.57
C -1.16 0.13 -1.14
C -1.58 1.43 -0.54
S -1.88 1.34 1.25
C -0.26 0.75 1.80
P 1.09 1.99 1.55
C 0.69 3.12 2.94
C 2.46 1.04 2.31
C -2.05 -0.94 -1.26
C -1.65 -2.14 -1.80
H 1.16 -3.79 -2.77
H -0.41 -4.48 -2.37
H -0.17 -3.67 -3.91
H 1.58 -1.40 -2.44
H 0.86 0.76 -1.48
H -2.54 1.76 -0.95
H -0.84 2.21 -0.74
H -0.01 -0.17 1.26
H -0.37 0.51 2.86
H 0.63 2.59 3.89
H 1.45 3.89 3.01
H -0.27 3.60 2.74
H 2.19 0.65 3.29
H 3.33 1.68 2.41
H 2.73 0.20 1.66
H -3.07 -0.81 -0.91
H -2.36 -2.96 -1.89

Vibrational wavenumbers, cm⁻¹: 22, 32, 41, 45, 75, 104, 139, 175, 190, 199, 219, 269, 292, 296, 321, 351, 378, 414, 466, 536, 649, 657, 689, 699, 727, 740, 752, 768, 790, 829, 834, 846, 855, 886, 894, 938, 964, 968, 985, 1009, 1041, 1065, 1120, 1131, 1177, 1197, 1202, 1230, 1243, 1276, 1314, 1327, 1328, 1348, 1417, 1426, 1442, 1467, 1468, 1470, 1476, 1481, 1497, 1502, 1554, 1623, 1664, 3021, 3024, 3028, 3038, 3060, 3090, 3104, 3110, 3113, 3117, 3124, 3127, 3131, 3164, 3167, 3180, 3185
Zero-point energy: 659.8 kJ/mol
Entropy at 298.15 K (vibrations below 60 cm^-1 counted as 60): 528.4 J/(mol K)
Rotational constants (GHz): 1.105, 0.332, 0.279

**C=C(C)c1ccc(OC)o1, C8H10O2**

20
C=C(C)c1ccc(OC)o1 C8H10O2
C 2.78 0.72 -0.57
C 1.67 0.32 -1.21
C 1.62 0.13 -2.70
C 0.43 0.06 -0.51
C -0.80 -0.35 -0.92
C -1.63 -0.44 0.24
C -0.83 -0.08 1.27
O -0.99 0.04 2.59
C -2.31 -0.28 3.02
O 0.41 0.23 0.86
H 2.79 0.86 0.50
H 3.69 0.91 -1.12
H 2.60 0.33 -3.13
H 1.34 -0.90 -2.94
H 0.89 0.79 -3.15
H -1.08 -0.56 -1.94
H -2.67 -0.73 0.29
H -3.04 0.39 2.55
H -2.55 -1.31 2.77
H -2.32 -0.14 4.09

Vibrational wavenumbers, cm⁻¹: 72, 84, 148, 165, 184, 208, 264, 321, 325, 437, 488, 558, 616, 635, 674, 687, 746, 754, 833, 902, 926, 978, 991, 1019, 1040, 1072, 1110, 1167, 1189, 1214, 1250, 1310, 1368, 1411, 1424, 1446, 1476, 1489, 1502, 1504, 1517, 1600, 1647, 1689, 3032, 3037, 3100, 3103, 3136, 3158, 3173, 3253, 3260, 3282
Zero-point energy: 430.5 kJ/mol
Entropy at 298.15 K (vibrations below 60 cm^-1 counted as 60): 406.9 J/(mol K)
Rotational constants (GHz): 3.831, 0.758, 0.638

**C[C@H](Sc1ccn(C(F)(F)F)n1)[C@@H](C(=O)c1nn[nH]n1)C(C)(C)C, C13H17F3N6OS**

41
C[C@H](Sc1ccn(C(F)(F)F)n1)[C@@H](C(=O)c1nn[nH]n1)C(C)(C)C C13H17F3N6OS
C -0.81 -1.25 -1.48
C -0.34 -0.23 -0.44
S -0.40 1.45 -1.16
C -2.11 1.76 -0.97
C -2.76 2.93 -1.44
C -4.06 2.78 -1.07
N -4.15 1.59 -0.43
C -5.27 1.00 0.19
F -6.34 1.75 -0.06
F -5.49 -0.22 -0.28
F -5.12 0.90 1.50
N -2.95 0.95 -0.35
C 1.04 -0.63 0.12
C 2.12 -0.46 -0.93
O 2.34 0.59 -1.50
C 2.94 -1.66 -1.27
N 2.68 -2.91 -0.83
N 3.61 -3.68 -1.34
N 4.37 -2.88 -2.06
N 4.01 -1.61 -2.06
C 1.48 -0.01 1.48
C 0.46 -0.39 2.55
C 2.83 -0.64 1.86
C 1.64 1.51 1.46
H -0.84 -2.25 -1.04
H -1.80 -0.99 -1.84
H -0.13 -1.27 -2.33
H -1.05 -0.22 0.38
H -2.32 3.75 -1.98
H -4.93 3.41 -1.21
H 0.96 -1.70 0.31
H 5.17 -3.21 -2.57
H -0.51 0.07 2.37
H 0.81 -0.06 3.52
H 0.32 -1.48 2.59
H 3.12 -0.31 2.86
H 2.78 -1.73 1.85
H 3.62 -0.33 1.17
H 0.69 2.01 1.33
H 2.31 1.84 0.67
H 2.06 1.83 2.42

Vibrational wavenumbers, cm⁻¹: 6, 13, 17, 35, 38, 45, 54, 77, 79, 116, 144, 163, 169, 190, 217, 244, 249, 255, 258, 284, 297, 305, 311, 330, 338, 364, 393, 403, 406, 413, 444, 486, 505, 528, 562, 571, 624, 636, 640, 668, 683, 688, 743, 763, 766, 776, 822, 860, 879, 886, 952, 954, 961, 966, 978, 994, 1003, 1024, 1047, 1050, 1062, 1066, 1086, 1104, 1119, 1126, 1152, 1210, 1224, 1231, 1235, 1246, 1249, 1266, 1271, 1273, 1327, 1340, 1341, 1367, 1376, 1386, 1405, 1409, 1411, 1417, 1437, 1468, 1477, 1486, 1491, 1492, 1495, 1505, 1511, 1518, 1525, 1528, 1562, 1759, 3022, 3028, 3030, 3036, 3051, 3097, 3098, 3102, 3108, 3109, 3112, 3120, 3135, 3137, 3272, 3292, 3646
Zero-point energy: 819.5 kJ/mol
Entropy at 298.15 K (vibrations below 60 cm^-1 counted as 60): 681.4 J/(mol K)
Rotational constants (GHz): 0.471, 0.099, 0.097